Electron affinities of radicals, computed (isolated molecules, 298.15 K, ±0.5 kcal/mol)

radical	anion	electron affinity (kcal/mol)
CSCC([O])=CC(F)F	CSCC([O-])=CC(F)F	63.5
N#CC=C([O])CB(O)O	N#CC=C([O-])CB(O)O	76.0
[NH]C(=O)CC(O)=CCF	[NH-]C(=O)CC(O)=CCF	88.9
NC(=O)[CH]C(O)=CCF	NC(=O)[CH-]C(O)=CCF	49.8
NC(=O)CC([O])=CCF	NC(=O)CC([O-])=CCF	65.2
[NH]C(=O)CC(O)=CCO	[NH-]C(=O)CC(O)=CCO	87.9
NC(=O)[CH]C(O)=CCO	NC(=O)[CH-]C(O)=CCO	47.0
NC(=O)CC([O])=CCO	NC(=O)CC([O-])=CCO	61.2